# Isomers, computed (gas phase, 298.15 K)

## C10H11N3S (±0.01 eV)

isomer,ΔH relative to the lowest isomer listed (eV)
C(#C[C@@]12CCC[C@@H]1CC2)c1nnsn1,0.000
C(#C[C@@]12CCC[C@H]1CC2)c1nnsn1,0.971

## C9H20ClN2OPS (±0.011 eV)

isomer,ΔH relative to the lowest isomer listed (eV)
CCOCS[C@@]1(NN)CC[C@]1(Cl)P(C)C,0.000
CCOCS[C@@]1(NN)CC[C@@]1(Cl)P(C)C,0.076

## C8H16Si (±0.008 eV)

isomer,ΔH relative to the lowest isomer listed (eV)
CC(C)/C=C(/[SiH3])C1CC1,0.000
CC(C)/C=C(\[SiH3])C1CC1,0.002

## C10H10F3NO2 (±0.03 eV)

isomer,ΔH relative to the lowest isomer listed (eV)
NC(=O)COCc1ccc(C(F)(F)F)cc1,0.000
Cc1ccc(C/C(=N\O)OC(F)(F)F)cc1,1.641
O=[N+]([O-])CCCc1ccc(C(F)(F)F)cc1,2.521
COc1ccc([C@@H](CC(F)(F)F)N=O)cc1,2.700

## C10H15PSi (±0.01 eV)

isomer,ΔH relative to the lowest isomer listed (eV)
CP(C)/C=C/c1cccc([SiH3])c1,0.000
CP(C)/C=C\c1cccc([SiH3])c1,0.094

## C13H18OS (±0.03 eV)

isomer,ΔH relative to the lowest isomer listed (eV)
CSc1cccc(C(=O)CC(C)(C)C)c1,0.000
CCO[C@@H]1CCc2cccc(SC)c2C1,0.251
Cc1ccc(CC(=S)OCC(C)C)cc1,0.266
C=C[C@@H](OC/C=C/c1cccs1)C(C)C,1.809